## Conformers (computed, isolated molecules, atoms numbered as in the SMILES, hydrogens last, ±0.004 eV)

### C/N=C(/C[Si](C)(C)C)B(O)O

conformer: shape, ΔE (eV)
1: N2-C3-C4-Si5 -74°; C3-C4-Si5-C6 -48°; N2-C3-B9-O10 104°; C3-B9-O10-H26 -2°; C3-B9-O11-H27 -178°, 0.000
2: N2-C3-C4-Si5 -75°; C3-C4-Si5-C6 -48°; N2-C3-B9-O10 107°; C3-B9-O10-H26 -3°; C3-B9-O11-H27 3°, 0.048
3: N2-C3-C4-Si5 93°; C3-C4-Si5-C6 64°; N2-C3-B9-O10 -62°; C3-B9-O10-H26 3°; C3-B9-O11-H27 -3°, 0.084

### CC(C)(C)NC(=O)NOC(F)(F)F

1: C1-C2-N5-C6 -62°; C2-N5-C6-O7 2°; N5-C6-N8-O9 -26°; C6-N8-O9-C10 127°; N8-O9-C10-F11 180°, 0.000
2: C1-C2-N5-C6 -64°; C2-N5-C6-O7 8°; N5-C6-N8-O9 -167°; C6-N8-O9-C10 -115°; N8-O9-C10-F11 178°, 0.183

### C=CCCC(F)=C=O

1: C1-C2-C3-C4 113°; C2-C3-C4-C5 -68°; C3-C4-C5-F6 -63°, 0.000
2: C1-C2-C3-C4 -118°; C2-C3-C4-C5 -64°; C3-C4-C5-F6 -63°, 0.006
3: C1-C2-C3-C4 -117°; C2-C3-C4-C5 -175°; C3-C4-C5-F6 63°, 0.007
4: C1-C2-C3-C4 -116°; C2-C3-C4-C5 178°; C3-C4-C5-F6 -63°, 0.009
5: C1-C2-C3-C4 -10°; C2-C3-C4-C5 -72°; C3-C4-C5-F6 -62°, 0.045

### c1nnnc2c1[C@H](C[C@H]1CN1)CCSCC2

1: C6-C7-C8-C9 60°; C7-C8-C9-C10 86°, 0.000
2: C6-C7-C8-C9 70°; C7-C8-C9-C10 -151°, 0.010
3: C6-C7-C8-C9 167°; C7-C8-C9-C10 -143°, 0.025
4: C6-C7-C8-C9 -56°; C7-C8-C9-C10 -141°, 0.096
5: C6-C7-C8-C9 68°; C7-C8-C9-C10 -155°, 0.153

### c1nnnc2c1[C@H](C[C@@H]1CN1)CCSCC2

1: C6-C7-C8-C9 60°; C7-C8-C9-C10 142°, 0.000
2: C6-C7-C8-C9 -98°; C7-C8-C9-C10 152°, 0.110
3: C6-C7-C8-C9 46°; C7-C8-C9-C10 138°, 0.179
4: C6-C7-C8-C9 162°; C7-C8-C9-C10 159°, 0.207
5: C6-C7-C8-C9 52°; C7-C8-C9-C10 -94°, 0.209

### CO[C@H]1CSCC[C@H]1CCOC(=O)c1ncn[nH]1

1: C1-O2-C3-C4 59°; C7-C8-C9-C10 -170°; C8-C9-C10-O11 68°; C9-C10-O11-C12 -101°; C10-O11-C12-O13 0°; O2 on C3 axial; C9 on C8 equatorial, 0.000
2: C1-O2-C3-C4 59°; C7-C8-C9-C10 -169°; C8-C9-C10-O11 66°; C9-C10-O11-C12 -103°; C10-O11-C12-O13 -2°; O2 on C3 axial; C9 on C8 equatorial, 0.000
3: C1-O2-C3-C4 77°; C7-C8-C9-C10 -65°; C8-C9-C10-O11 -175°; C9-C10-O11-C12 -179°; C10-O11-C12-O13 0°; O2 on C3 equatorial; C9 on C8 axial, 0.020
4: C1-O2-C3-C4 59°; C7-C8-C9-C10 -91°; C8-C9-C10-O11 67°; C9-C10-O11-C12 -99°; C10-O11-C12-O13 -1°; O2 on C3 axial; C9 on C8 equatorial, 0.085
5: C1-O2-C3-C4 58°; C7-C8-C9-C10 73°; C8-C9-C10-O11 -56°; C9-C10-O11-C12 -78°; C10-O11-C12-O13 -3°; O2 on C3 axial; C9 on C8 equatorial, 0.099